Calculated conformers of O=C[C@H](C[SiH3])c1cccs1 (gas phase, atoms numbered as in the SMILES, hydrogens last, machine-learned potential, ±0.4 kJ/mol):

conformer,shape,relative energy (kJ/mol)
1,O1-C2-C3-C4 0°; C2-C3-C4-Si5 178°; C2-C3-C6-C7 -113°,0.00
2,O1-C2-C3-C4 -3°; C2-C3-C4-Si5 -76°; C2-C3-C6-C7 35°,3.81
3,O1-C2-C3-C4 9°; C2-C3-C4-Si5 74°; C2-C3-C6-C7 61°,5.02
4,O1-C2-C3-C4 -117°; C2-C3-C4-Si5 69°; C2-C3-C6-C7 99°,7.27
5,O1-C2-C3-C4 -5°; C2-C3-C4-Si5 -75°; C2-C3-C6-C7 -143°,7.44